Geometry of Brc1ccc2cc(-c3ccccc3)oc2c1, C14H9BrO (calculated, isolated molecules, Å, at the energy minimum)

Rotational constants (GHz): 1.611, 0.144, 0.132

25
Brc1ccc2cc(-c3ccccc3)oc2c1
Br 1.2400 5.0504 -2.9794
C 1.2245 3.2587 -2.3797
C 2.0847 2.3377 -2.9902
C 2.1016 1.0149 -2.5750
C 1.2457 0.6250 -1.5410
C 0.9652 -0.5965 -0.8396
C 0.0072 -0.3018 0.0796
C -0.6824 -1.1013 1.0822
C -1.6401 -0.5196 1.9166
C -2.2914 -1.2861 2.8749
C -1.9960 -2.6371 3.0127
C -1.0438 -3.2224 2.1819
C -0.3915 -2.4620 1.2232
O -0.3485 1.0262 0.0183
C 0.4060 1.5819 -0.9657
C 0.3610 2.9104 -1.3526
H 2.7326 2.6703 -3.7869
H 2.7665 0.3061 -3.0474
H 1.4173 -1.5592 -1.0002
H -1.8682 0.5303 1.8113
H -3.0287 -0.8242 3.5159
H -2.5012 -3.2305 3.7611
H -0.8088 -4.2722 2.2836
H 0.3473 -2.9241 0.5831
H -0.2989 3.6253 -0.8866